**Calculated heats of reaction (isolated molecules, 298.15 K, ±1.7 to 4 kJ/mol)**

| reaction | reaction enthalpy (kJ/mol) |
| --- | --- |
| C#CN(NC)C1(F)CC1 + chlorine (ClCl) = C#CN(NCCl)C1(F)CC1 + hydrogen chloride (Cl) | -123 |
| C#CN(NC)C1(F)CC1 + chlorine (ClCl) = C#CN(NC)C1(F)CC1Cl + hydrogen chloride (Cl) | -108 |
| C#CN(NC)C1(F)CC1 + hydrogen ([H][H]) = C=CN(NC)C1(F)CC1 | -203 |
| C#CN(NC)C1(F)CC1 + hydrogen ([H][H]) = C#CN(NC)C(F)CC | -169 |
| C=CCCC(=O)C(=O)CS(C)(=O)=O + hydroxylamine (NO) = C=CCCC(=NO)C(=O)CS(C)(=O)=O + water (O) | -64 |
| C=CCCC(=O)C(=O)CS(C)(=O)=O + hydrogen ([H][H]) = C=CCCC(O)C(=O)CS(C)(=O)=O | -85 |
| C=CCCC(=O)C(=O)CS(C)(=O)=O + chlorine (ClCl) = C=CCC(Cl)C(=O)C(=O)CS(C)(=O)=O + hydrogen chloride (Cl) | -109 |
| C=CCCC(=O)C(=O)CS(C)(=O)=O + water (O) = CS(=O)(=O)CC(=O)C(=O)CCCCO | -44 |
| CCCN=C[SiH3] + methane (C) = propane (CCC) + CN=C[SiH3] | 28 |
| CCCN=C[SiH3] + chlorine (ClCl) = CC(Cl)CN=C[SiH3] + hydrogen chloride (Cl) | -133 |
| CCCN=C[SiH3] + methane (C) = ethane (CC) + CCN=C[SiH3] | 11 |
| CCCN=C[SiH3] + hydrogen ([H][H]) = CCCNC[SiH3] | -95 |
| Cc1cccc(NC(=O)CN)c1 + nitric acid (O[N+](=O)[O-]) = Cc1cc(NC(=O)CN)cc([N+](=O)[O-])c1 + water (O) | -131 |
| Cc1cccc(NC(=O)CN)c1 + chlorine (ClCl) = Cc1cccc(NC(=O)C(N)Cl)c1 + hydrogen chloride (Cl) | -127 |
| Cc1cccc(NC(=O)CN)c1 + water (O) = Cc1cccc(N)c1 + glycine (NCC(=O)O) | 18 |
| Cc1cccc(NC(=O)CN)c1 + nitric acid (O[N+](=O)[O-]) = Cc1cccc(NC(=O)CN)c1[N+](=O)[O-] + water (O) | -116 |
| Cc1cscc1C(C)(C)C + chlorine (ClCl) = CC(C)(C)c1cscc1CCl + hydrogen chloride (Cl) | -113 |
| Cc1cscc1C(C)(C)C + nitric acid (O[N+](=O)[O-]) = Cc1c(C(C)(C)C)csc1[N+](=O)[O-] + water (O) | -112 |
| Cc1cscc1C(C)(C)C + chlorine (ClCl) = Cc1csc(Cl)c1C(C)(C)C + hydrogen chloride (Cl) | -89 |
| Cc1cscc1C(C)(C)C + chlorine (ClCl) = Cc1cscc1C(C)(C)CCl + hydrogen chloride (Cl) | -121 |
| CCc1cccc(OCSC)c1 + chlorine (ClCl) = CCc1cccc(OCSCCl)c1 + hydrogen chloride (Cl) | -110 |
| CCc1cccc(OCSC)c1 + nitric acid (O[N+](=O)[O-]) = CCc1cc(OCSC)ccc1[N+](=O)[O-] + water (O) | -122 |
| CCc1cccc(OCSC)c1 + chlorine (ClCl) = CSCOc1cccc(CCCl)c1 + hydrogen chloride (Cl) | -121 |
| CCc1cccc(OCSC)c1 + chlorine (ClCl) = CCc1cc(OCSC)ccc1Cl + hydrogen chloride (Cl) | -124 |
| CN(C)c1ccc(CF)cc1 + nitric acid (O[N+](=O)[O-]) = CN(C)c1ccc(CF)cc1[N+](=O)[O-] + water (O) | -109 |
| CN(C)c1ccc(CF)cc1 + chlorine (ClCl) = CN(C)c1ccc(CF)cc1Cl + hydrogen chloride (Cl) | -117 |
| CN(C)c1ccc(CF)cc1 + chlorine (ClCl) = CN(C)c1ccc(CF)c(Cl)c1 + hydrogen chloride (Cl) | -129 |
| CN(C)c1ccc(CF)cc1 + nitric acid (O[N+](=O)[O-]) = CN(C)c1ccc(CF)c([N+](=O)[O-])c1 + water (O) | -130 |
| C=CC(SC#N)c1ccc(C)cc1 + hydrogen ([H][H]) = CCC(SC#N)c1ccc(C)cc1 | -132 |
| C=CC(SC#N)c1ccc(C)cc1 + chlorine (ClCl) = C=CC(SC#N)c1ccc(CCl)cc1 + hydrogen chloride (Cl) | -109 |
| C=CC(SC#N)c1ccc(C)cc1 + chlorine (ClCl) = C=CC(SC#N)c1ccc(C)cc1Cl + hydrogen chloride (Cl) | -121 |
| C=CC(SC#N)c1ccc(C)cc1 + methane (C) = C=CCSC#N + Cc1ccc(C)cc1 | 18 |
| C#Cc1ncccc1S(C)(=O)=O + chlorine (ClCl) = C#Cc1nc(Cl)ccc1S(C)(=O)=O + hydrogen chloride (Cl) | -125 |
| C#Cc1ncccc1S(C)(=O)=O + methane (C) = acetylene (C#C) + Cc1ncccc1S(C)(=O)=O | 14 |
| C#Cc1ncccc1S(C)(=O)=O + hydrogen ([H][H]) = C=Cc1ncccc1S(C)(=O)=O | -187 |
| C#Cc1ncccc1S(C)(=O)=O + nitric acid (O[N+](=O)[O-]) = C#Cc1nc([N+](=O)[O-])ccc1S(C)(=O)=O + water (O) | -109 |
| CC(Br)CN + methane (C) = CC(C)Br + methylamine (CN) | 23 |
| CC(Br)CN + chlorine (ClCl) = NCC(Br)CCl + hydrogen chloride (Cl) | -115 |
| CC(Br)CN = C=CCN + hydrogen bromide (Br) | 87 |
| CC(Br)CN + ammonia (N) = CC(N)CN + hydrogen bromide (Br) | 21 |
| C=CCC(O)(OC)c1cccs1 + hydrogen ([H][H]) = CCCC(O)(OC)c1cccs1 | -121 |
| C=CCC(O)(OC)c1cccs1 + water (O) = COC(O)(CCCO)c1cccs1 | -33 |
| C=CCC(O)(OC)c1cccs1 + nitric acid (O[N+](=O)[O-]) = C=CCC(O)(OC)c1sccc1[N+](=O)[O-] + water (O) | -107 |
| C=CCC(O)(OC)c1cccs1 + methane (C) = C=CCC(O)OC + 2-methylthiophene (Cc1cccs1) | 24 |
| C=COCCC#N + hydrogen chloride (Cl) = N#CCCOCCCl | -42 |
| C=COCCC#N + methane (C) = methyl vinyl ether (C=COC) + CCC#N | 17 |
| C=COCCC#N + water (O) = N#CCCOCCO | -25 |
| C=COCCC#N + chlorine (ClCl) = C=COCC(Cl)C#N + hydrogen chloride (Cl) | -94 |